# Enthalpies of isomers of C6H6O2S (calculated, isolated molecules, 298.15 K, machine-learned potential, ±1.7 kJ/mol)

isomer                enthalpy above the lowest of these (kJ/mol)
Sc1ccc([C@@H]2CO2)o1  106
CC#CC(=O)C(=O)SC      94
C#CCC(=O)CC(=O)S      86
CSc1ccc(C=O)o1        9
CSc1cc(=O)cco1        0